**Vibrations of CN(C)[C@@H]1CC[C@H](C#N)C[C@@H]1C(N)=O, C10H17N3O, calculated (isolated molecules, harmonic)**

Harmonic vibrations (cm^-1): 37, 61, 81, 116, 133, 167, 191, 224, 254, 272, 280, 308, 339, 368, 378, 423, 443, 475, 494, 529, 538, 551, 583, 642, 709, 764, 790, 810, 889, 918, 934, 944, 992, 1034, 1063, 1066, 1081, 1113, 1114, 1129, 1143, 1150, 1186, 1196, 1235, 1244, 1273, 1289, 1299, 1319, 1328, 1340, 1345, 1358, 1380, 1398, 1407, 1421, 1445, 1476, 1492, 1496, 1501, 1507, 1515, 1519, 1525, 1623, 1752, 2290, 2903, 2955, 2964, 3036, 3048, 3065, 3067, 3077, 3094, 3097, 3101, 3118, 3129, 3140, 3150, 3449, 3685
Zero-point energy: 7.363 eV
Entropy at 298.15 K (vibrations below 60 cm^-1 counted as 60): 488.2 J/(mol K)
Rotational constants (GHz): 1.100, 0.488, 0.408